Bond lengths and angles, calculated (isolated molecules, atoms numbered as in the SMILES, hydrogens last)

**Nc1ccc2cccc(C(F)(F)F)c2c1**

bond: length (Å)
- N1-C2: 1.392
- C2:C3: 1.417
- C3:C4: 1.365
- C4:C5: 1.417
- C5:C6: 1.413
- C6:C7: 1.370
- C7:C8: 1.409
- C8:C9: 1.373
- C9-C10: 1.501
- C10-F11: 1.343
- C10-F12: 1.336
- C10-F13: 1.344
- C9:C14: 1.428
- C14:C15: 1.415
- C15:C2: 1.377
- C14:C5: 1.421

angle: value (degrees)
- N1-C2-C3: 118.9
- N1-C2-C15: 121.3
- C3-C2-C15: 119.7
- C2-C3-C4: 120.3
- C3-C4-C5: 121.2
- C4-C5-C6: 121.0
- C4-C5-C14: 118.8
- C6-C5-C14: 120.2
- C5-C6-C7: 120.9
- C6-C7-C8: 119.6
- C7-C8-C9: 120.8
- C8-C9-C10: 118.9
- C8-C9-C14: 121.1
- C10-C9-C14: 120.0

**Cc1ccoc1CS[C@@H]1C[C@H]2CCNC[C@@H]2S1**

bond: length (Å)
- C1-C2: 1.491
- C2:C3: 1.436
- C3:C4: 1.354
- C4:O5: 1.359
- O5:C6: 1.370
- C6-C7: 1.480
- C7-S8: 1.827
- S8-C9: 1.812
- C9-C10: 1.532
- C10-C11: 1.516
- C11-C12: 1.519
- C12-C13: 1.526
- C13-N14: 1.461
- N14-C15: 1.461
- C15-C16: 1.516
- C16-S17: 1.817
- C6:C2: 1.359
- S17-C9: 1.829
- C16-C11: 1.521

angle: value (degrees)
- C1-C2-C3: 127.3
- C1-C2-C6: 127.0
- C3-C2-C6: 105.7
- C2-C3-C4: 106.6
- C3-C4-O5: 110.6
- C4-O5-C6: 106.6
- O5-C6-C7: 115.9
- O5-C6-C2: 110.6
- C7-C6-C2: 133.5
- C6-C7-S8: 113.7
- C7-S8-C9: 100.2
- S8-C9-C10: 113.9
- S8-C9-S17: 106.6
- C10-C9-S17: 106.6

**CS[C@@]1(C(F)(F)F)CC[C@@H]2C[C@H](C(C)C)[C@@H]2C[C@@H](S(N)(=O)=O)C1**

bond: length (Å)
- C1-S2: 1.800
- S2-C3: 1.835
- C3-C4: 1.530
- C4-F5: 1.349
- C4-F6: 1.339
- C4-F7: 1.331
- C3-C8: 1.534
- C8-C9: 1.527
- C9-C10: 1.524
- C10-C11: 1.539
- C11-C12: 1.541
- C12-C13: 1.517
- C13-C14: 1.525
- C13-C15: 1.525
- C12-C16: 1.564
- C16-C17: 1.528
- C17-C18: 1.531
- C18-S19: 1.795
- S19-N20: 1.648
- S19=O21: 1.429
- S19=O22: 1.431
- C18-C23: 1.529
- C23-C3: 1.541
- C16-C10: 1.567

angle: value (degrees)
- C1-S2-C3: 104.9
- S2-C3-C4: 108.4
- S2-C3-C8: 112.2
- S2-C3-C23: 101.5
- C4-C3-C8: 108.9
- C4-C3-C23: 110.7
- C8-C3-C23: 114.8
- C3-C4-F5: 111.5
- C3-C4-F6: 112.1
- C3-C4-F7: 112.7
- F5-C4-F6: 105.9
- F5-C4-F7: 106.6
- F6-C4-F7: 107.7
- C3-C8-C9: 113.3

**CC(=O)N[C@@H]1C(=O)N[C@@H]1c1ccc(N)cc1**

bond: length (Å)
- C1-C2: 1.505
- C2=O3: 1.219
- C2-N4: 1.363
- N4-C5: 1.425
- C5-C6: 1.538
- C6=O7: 1.202
- C6-N8: 1.365
- N8-C9: 1.465
- C9-C10: 1.498
- C10:C11: 1.395
- C11:C12: 1.386
- C12:C13: 1.398
- C13-N14: 1.395
- C13:C15: 1.395
- C15:C16: 1.390
- C9-C5: 1.575
- C16:C10: 1.392

angle: value (degrees)
- C1-C2-O3: 122.9
- C1-C2-N4: 115.8
- O3-C2-N4: 121.3
- C2-N4-C5: 119.6
- N4-C5-C6: 115.8
- N4-C5-C9: 118.8
- C6-C5-C9: 85.4
- C5-C6-O7: 135.3
- C5-C6-N8: 91.2
- O7-C6-N8: 133.5
- C6-N8-C9: 96.5
- N8-C9-C10: 116.1
- N8-C9-C5: 86.1
- C10-C9-C5: 115.2

**CC(=O)N[C@@H]1C(=O)N[C@H]1c1ccc(N)cc1**

bond: length (Å)
- C1-C2: 1.507
- C2=O3: 1.220
- C2-N4: 1.359
- N4-C5: 1.435
- C5-C6: 1.537
- C6=O7: 1.204
- C6-N8: 1.360
- N8-C9: 1.471
- C9-C10: 1.499
- C10:C11: 1.391
- C11:C12: 1.390
- C12:C13: 1.394
- C13-N14: 1.397
- C13:C15: 1.398
- C15:C16: 1.385
- C9-C5: 1.564
- C16:C10: 1.396

angle: value (degrees)
- C1-C2-O3: 122.7
- C1-C2-N4: 116.0
- O3-C2-N4: 121.3
- C2-N4-C5: 121.1
- N4-C5-C6: 111.0
- N4-C5-C9: 117.6
- C6-C5-C9: 85.6
- C5-C6-O7: 134.3
- C5-C6-N8: 91.5
- O7-C6-N8: 134.0
- C6-N8-C9: 96.2
- N8-C9-C10: 115.8
- N8-C9-C5: 86.5
- C10-C9-C5: 117.4